Computed acidities (isolated molecules, 298.15 K, ±2 kJ/mol)

C#CC1CCOC1CO

ion formed: atom | deprotonation enthalpy (kJ/mol)
- [C-]#CC1CCOC1CO: C | 1543.0
- C#CC1CCOC1C[O-]: O | 1545.1

C#CC1CCOCC1S(N)(=O)=O

- C#CC1CCOCC1S([NH-])(=O)=O: N | 1425.4
- [C-]#CC1CCOCC1S(N)(=O)=O: C | 1499.4
- C#CC1CCOC[C-]1S(N)(=O)=O: C | 1502.7

C#CC1CCSC1N

- [C-]#CC1CCSC1N: C | 1553.4

C#CC1CCSCS1

- [C-]#CC1CCSCS1: C | 1540.1